Calculated effects of one substituent (gas phase, 298.15 K, ±0.02 eV)

Bond dissociation enthalpy

{"substituent": "amino", "molecule": "Cc1ccc(N)cc1", "product": "Cc1[c]cc(N)cc1 + [H]", "bond_dissociation_enthalpy_ev": 4.869}
{"substituent": "methylthio", "molecule": "CSc1ccc(C)cc1", "product": "CSc1c[c]c(C)cc1 + [H]", "bond_dissociation_enthalpy_ev": 4.870}
{"substituent": "ethyl", "molecule": "CCc1ccc(C)cc1", "product": "CCc1c[c]c(C)cc1 + [H]", "bond_dissociation_enthalpy_ev": 4.870}
{"substituent": "methyl", "molecule": "Cc1ccc(C)cc1", "product": "Cc1[c]cc(C)cc1 + [H]", "bond_dissociation_enthalpy_ev": 4.871}
{"substituent": "H", "molecule": "Cc1ccccc1 (toluene)", "product": "Cc1[c]cccc1 + [H]", "bond_dissociation_enthalpy_ev": 4.874}
{"substituent": "mercapto", "molecule": "Cc1ccc(S)cc1", "product": "Cc1[c]cc(S)cc1 + [H]", "bond_dissociation_enthalpy_ev": 4.875}
{"substituent": "vinyl", "molecule": "C=Cc1ccc(C)cc1", "product": "C=Cc1c[c]c(C)cc1 + [H]", "bond_dissociation_enthalpy_ev": 4.880}
{"substituent": "propynyl", "molecule": "CC#Cc1ccc(C)cc1", "product": "CC#Cc1c[c]c(C)cc1 + [H]", "bond_dissociation_enthalpy_ev": 4.881}
{"substituent": "2-furyl", "molecule": "Cc1ccc(-c2ccco2)cc1 (2-(4-methylphenyl)furan)", "product": "Cc1[c]cc(-c2ccco2)cc1 + [H]", "bond_dissociation_enthalpy_ev": 4.882}
{"substituent": "carbamoyl", "molecule": "Cc1ccc(C(N)=O)cc1", "product": "Cc1[c]cc(C(N)=O)cc1 + [H]", "bond_dissociation_enthalpy_ev": 4.885}
{"substituent": "chloro", "molecule": "Cc1ccc(Cl)cc1", "product": "Cc1[c]cc(Cl)cc1 + [H]", "bond_dissociation_enthalpy_ev": 4.885}
{"substituent": "chloromethyl", "molecule": "Cc1ccc(CCl)cc1", "product": "Cc1[c]cc(CCl)cc1 + [H]", "bond_dissociation_enthalpy_ev": 4.888}
{"substituent": "formyl", "molecule": "Cc1ccc(C=O)cc1", "product": "Cc1[c]cc(C=O)cc1 + [H]", "bond_dissociation_enthalpy_ev": 4.888}
{"substituent": "acetoxy", "molecule": "CC(=O)Oc1ccc(C)cc1", "product": "CC(=O)Oc1c[c]c(C)cc1 + [H]", "bond_dissociation_enthalpy_ev": 4.888}
{"substituent": "ethynyl", "molecule": "C#Cc1ccc(C)cc1 ((4-methylphenyl)acetylene)", "product": "C#Cc1c[c]c(C)cc1 + [H]", "bond_dissociation_enthalpy_ev": 4.889}
{"substituent": "nitro", "molecule": "Cc1ccc([N+](=O)[O-])cc1", "product": "Cc1[c]cc([N+](=O)[O-])cc1 + [H]", "bond_dissociation_enthalpy_ev": 4.913}

Exchange of bromine for chlorine with Cl

{"substituent": "H", "molecule": "CCC(Br)C(N)=O", "product": "CCC(Cl)C(N)=O + Br", "reaction_enthalpy_ev": 0.067}
{"substituent": "phenyl", "molecule": "NC(=O)C(Br)CCc1ccccc1", "product": "NC(=O)C(Cl)CCc1ccccc1 + Br", "reaction_enthalpy_ev": 0.070}
{"substituent": "formyl", "molecule": "NC(=O)C(Br)CCC=O", "product": "NC(=O)C(Cl)CCC=O + Br", "reaction_enthalpy_ev": 0.071}
{"substituent": "2-furyl", "molecule": "NC(=O)C(Br)CCc1ccco1", "product": "NC(=O)C(Cl)CCc1ccco1 + Br", "reaction_enthalpy_ev": 0.072}
{"substituent": "dimethylamino", "molecule": "CN(C)CCC(Br)C(N)=O", "product": "CN(C)CCC(Cl)C(N)=O + Br", "reaction_enthalpy_ev": 0.072}
{"substituent": "cyclobutyl", "molecule": "NC(=O)C(Br)CCC1CCC1", "product": "NC(=O)C(Cl)CCC1CCC1 + Br", "reaction_enthalpy_ev": 0.073}
{"substituent": "4-cyanophenyl", "molecule": "N#Cc1ccc(CCC(Br)C(N)=O)cc1", "product": "N#Cc1ccc(CCC(Cl)C(N)=O)cc1 + Br", "reaction_enthalpy_ev": 0.075}
{"substituent": "acetamido", "molecule": "CC(=O)NCCC(Br)C(N)=O", "product": "CC(=O)NCCC(Cl)C(N)=O + Br", "reaction_enthalpy_ev": 0.096}